## Isomers of C6H7F3O2 (computed, gas phase, 298.15 K, ±0.009 eV)

{"isomer": "C=COC/C=C/OC(F)(F)F", "relative_enthalpy_ev": 0.000}
{"isomer": "C=COC/C=C\\OC(F)(F)F", "relative_enthalpy_ev": 0.003}